**Computed bond lengths and angles (isolated molecules, atoms numbered as in the SMILES, hydrogens last)**

FCO/C=C/c1ccncc1

bond	length (Å)
F1-C2	1.375
C2-O3	1.382
O3-C4	1.364
C4=C5	1.337
C5-C6	1.465
C6:C7	1.397
C7:C8	1.387
C8:N9	1.337
N9:C10	1.335
C10:C11	1.388
C11:C6	1.395
C2-H12	1.090
C2-H13	1.084
C4-H14	1.079
C5-H15	1.081
C7-H16	1.081
C8-H17	1.082
C10-H18	1.082
C11-H19	1.082

angle	value (degrees)
F1-C2-O3	111.0
C2-O3-C4	117.0
O3-C4-C5	126.8
C4-C5-C6	122.9
C5-C6-C7	123.7
C5-C6-C11	119.7
C7-C6-C11	116.6
C6-C7-C8	119.3
C7-C8-N9	124.2
C8-N9-C10	116.3
N9-C10-C11	124.0
C10-C11-C6	119.6

FCO/C=C\c1ccncc1

bond	length (Å)
F1-C2	1.372
C2-O3	1.383
O3-C4	1.366
C4=C5	1.336
C5-C6	1.461
C6:C7	1.399
C7:C8	1.388
C8:N9	1.336
N9:C10	1.336
C10:C11	1.387
C11:C6	1.398
C2-H12	1.091
C2-H13	1.085
C4-H14	1.083
C5-H15	1.082
C7-H16	1.077
C8-H17	1.083
C10-H18	1.082
C11-H19	1.082

angle	value (degrees)
F1-C2-O3	110.3
C2-O3-C4	114.6
O3-C4-C5	123.5
C4-C5-C6	129.2
C5-C6-C7	124.9
C5-C6-C11	118.5
C7-C6-C11	116.6
C6-C7-C8	119.0
C7-C8-N9	124.5
C8-N9-C10	116.2
N9-C10-C11	123.8
C10-C11-C6	119.8